Calculated conformers (isolated molecules, atoms numbered as in the SMILES, hydrogens last, ±0.4 kJ/mol)

C[Si](C)(CNN)c1cc2cnc(/C=C\[C@H]3CN3)cc2cc1S:

| conformer | shape | ΔE (kJ/mol) |
| --- | --- | --- |
| 1 | C1-Si2-C4-N5 101°; Si2-C4-N5-N6 -174°; C4-N5-N6-H32 81°; C1-Si2-C7-C8 10°; N11-C12-C13-C14 -150° | 0.0 |
| 2 | C1-Si2-C4-N5 -176°; Si2-C4-N5-N6 170°; C4-N5-N6-H32 -30°; C1-Si2-C7-C8 -117°; N11-C12-C13-C14 -2° | 1.9 |
| 3 | C1-Si2-C4-N5 72°; Si2-C4-N5-N6 177°; C4-N5-N6-H32 -31°; C1-Si2-C7-C8 5°; N11-C12-C13-C14 -141° | 3.6 |
| 4 | C1-Si2-C4-N5 -48°; Si2-C4-N5-N6 179°; C4-N5-N6-H32 86°; C1-Si2-C7-C8 2°; N11-C12-C13-C14 -150° | 4.1 |
| 5 | C1-Si2-C4-N5 42°; Si2-C4-N5-N6 -88°; C4-N5-N6-H32 86°; C1-Si2-C7-C8 -120°; N11-C12-C13-C14 -151° | 6.4 |

C[Si](C)(CNN)c1cnc(C[C@H](N)c2ncco2)cc1N:

| conformer | shape | ΔE (kJ/mol) |
| --- | --- | --- |
| 1 | C1-Si2-C4-N5 -42°; Si2-C4-N5-N6 180°; C4-N5-N6-H31 -33°; C1-Si2-C7-C8 -113°; N9-C10-C11-C12 73°; hydrogen bond N13-H···N9 2.23 Å | 0.0 |
| 2 | C1-Si2-C4-N5 -42°; Si2-C4-N5-N6 180°; C4-N5-N6-H31 -32°; C1-Si2-C7-C8 -114°; N9-C10-C11-C12 -48° | 3.8 |
| 3 | C1-Si2-C4-N5 -156°; Si2-C4-N5-N6 87°; C4-N5-N6-H31 36°; C1-Si2-C7-C8 -1°; N9-C10-C11-C12 -86° | 8.6 |
| 4 | C1-Si2-C4-N5 -48°; Si2-C4-N5-N6 77°; C4-N5-N6-H31 -161°; C1-Si2-C7-C8 -112°; N9-C10-C11-C12 -63° | 10.4 |
| 5 | C1-Si2-C4-N5 -70°; Si2-C4-N5-N6 -176°; C4-N5-N6-H31 30°; C1-Si2-C7-C8 -3°; N9-C10-C11-C12 -22°; hydrogen bond N13-H···N9 2.26 Å | 17.8 |